**Vibrations, calculated (gas phase, harmonic)**

O=C(COC(F)(F)F)CC1CCC1, C8H11F3O2:

Frequencies (harmonic, cm-1): 12, 32, 61, 74, 80, 118, 147, 186, 200, 325, 367, 404, 435, 462, 483, 552, 626, 640, 652, 701, 772, 800, 821, 845, 905, 913, 938, 955, 978, 994, 1064, 1107, 1130, 1149, 1175, 1198, 1207, 1221, 1258, 1260, 1262, 1273, 1276, 1288, 1298, 1315, 1358, 1403, 1420, 1446, 1484, 1491, 1492, 1519, 1778, 3026, 3048, 3054, 3060, 3064, 3070, 3079, 3115, 3126, 3133, 3137
Zero-point energy: 492.0 kJ/mol
Entropy at 298.15 K (vibrations below 60 cm^-1 counted as 60): 481.9 J/(mol K)
Rotational constants (GHz): 1.779, 0.312, 0.288

O=C(COC(F)(F)F)Cc1ccco1, C8H7F3O3:

Frequencies (harmonic, cm-1): 16, 30, 39, 67, 87, 105, 158, 216, 287, 325, 396, 440, 449, 504, 540, 610, 626, 630, 652, 686, 744, 754, 810, 828, 882, 889, 900, 932, 967, 1011, 1033, 1102, 1107, 1154, 1181, 1199, 1240, 1243, 1256, 1283, 1299, 1321, 1328, 1404, 1423, 1456, 1495, 1548, 1645, 1790, 3057, 3072, 3132, 3140, 3260, 3271, 3295
Zero-point energy: 384.7 kJ/mol
Entropy at 298.15 K (vibrations below 60 cm^-1 counted as 60): 476.0 J/(mol K)
Rotational constants (GHz): 0.944, 0.528, 0.396